A distorted molecule: calculated positions (bohr), displacements from the relaxed shape (bohr), forces (hartree/bohr, ±0.00018) and work on the way back, half of force times distance (hartree); atoms in the order of the SMILES, hydrogens last

COC(=O)[C@H]1CC[C@@H](Cc2ccccc2)C1=O:

C1: at (1.651, -5.527, 2.788); moved by (-0.049, 0.001, 0.029); force (0.0607, 0.0002, -0.0465); work (0.0022)
O2: at (1.368, -4.776, 0.046); moved by (-0.031, 0.093, -0.104); force (-0.0089, -0.0132, 0.0446); work (0.0028)
C3: at (-0.803, -3.570, -0.455); moved by (-0.061, 0.071, -0.082); force (-0.0053, -0.0056, 0.1000); work (0.0041)
O4: at (-2.413, -3.019, 1.180); moved by (-0.062, 0.149, 0.014); force (0.0350, -0.0156, -0.0392); work (0.0025)
C5: at (-0.795, -2.909, -3.022); moved by (0.066, 0.011, 0.123); force (-0.0487, 0.0186, -0.1001); work (0.0077)
C6: at (-3.499, -1.820, -3.773); moved by (-0.078, -0.030, 0.064); force (0.0642, 0.0382, -0.0425); work (0.0044)
C7: at (-3.166, 1.112, -2.903); moved by (0.031, 0.123, 0.138); force (0.0377, -0.0649, -0.0916); work (0.0097)
C8: at (-0.343, 1.785, -3.748); moved by (0.161, 0.051, 0.020); force (-0.0961, -0.0152, -0.0402); work (0.0085)
C9: at (0.700, 3.827, -2.330); moved by (-0.053, -0.019, -0.101); force (0.0599, 0.0274, 0.0634); work (0.0050)
C10: at (0.990, 3.292, 0.569); moved by (0.027, 0.041, 0.024); force (0.0058, -0.0065, -0.0197); work (0.0003)
C11: at (3.131, 2.006, 1.487); moved by (0.097, 0.100, 0.009); force (-0.0755, 0.0156, 0.0646); work (0.0026)
C12: at (3.142, 1.344, 4.151); moved by (-0.060, 0.040, 0.121); force (0.0717, -0.0236, -0.0126); work (0.0034)
C13: at (1.351, 1.940, 5.888); moved by (0.056, -0.083, 0.199); force (-0.0509, 0.0826, -0.2633); work (0.0311)
C14: at (-0.709, 3.364, 4.683); moved by (0.063, -0.006, -0.100); force (-0.0280, -0.0041, 0.0981); work (0.0058)
C15: at (-0.968, 4.060, 2.244); moved by (-0.043, 0.078, 0.010); force (0.0386, -0.0149, -0.0192); work (0.0015)
C16: at (0.888, -0.641, -3.627); moved by (-0.099, 0.091, 0.006); force (0.1332, -0.0587, 0.0026); work (0.0093)
O17: at (3.289, -0.986, -3.941); moved by (0.055, -0.050, -0.019); force (-0.0912, 0.0192, 0.0088); work (0.0031)
H18: at (0.177, -6.671, 3.392); moved by (-0.020, 0.126, 0.043); force (-0.0258, -0.0287, 0.0014); work (0.0015)
H19: at (3.623, -6.535, 2.754); moved by (0.099, -0.082, -0.127); force (-0.0427, 0.0218, 0.0067); work (0.0034)
H20: at (1.544, -3.897, 3.960); moved by (-0.112, -0.063, 0.040); force (0.0091, 0.0167, 0.0045); work (0.0009)
H21: at (-0.316, -4.549, -4.310); moved by (-0.045, 0.001, -0.058); force (0.0025, 0.0188, 0.0208); work (0.0007)
H22: at (-3.571, -1.906, -5.982); moved by (0.123, 0.027, -0.107); force (-0.0045, 0.0019, 0.0407); work (0.0024)
H23: at (-4.931, -2.881, -2.939); moved by (0.042, -0.130, -0.045); force (-0.0270, -0.0107, 0.0134); work (0.0002)
H24: at (-3.505, 1.143, -1.065); moved by (-0.063, 0.029, -0.064); force (-0.0076, 0.0085, 0.0835); work (0.0023)
H25: at (-4.493, 2.092, -3.924); moved by (0.118, -0.095, 0.012); force (-0.0299, 0.0328, -0.0194); work (0.0034)
H26: at (-0.394, 2.232, -5.867); moved by (0.066, -0.050, -0.102); force (-0.0014, -0.0025, 0.0255); work (0.0013)
H27: at (2.647, 4.018, -2.974); moved by (0.015, -0.152, 0.037); force (0.0015, 0.0112, -0.0031); work (0.0009)
H28: at (-0.243, 5.630, -2.374); moved by (0.091, 0.051, 0.114); force (-0.0079, 0.0035, -0.0147); work (0.0011)
H29: at (4.428, 1.254, 0.292); moved by (-0.093, -0.082, 0.098); force (0.0407, -0.0159, -0.0328); work (0.0028)
H30: at (4.933, 0.326, 4.907); moved by (0.105, 0.046, 0.184); force (-0.0310, 0.0153, -0.0175); work (0.0029)
H31: at (1.472, 1.547, 7.534); moved by (0.048, -0.005, -0.139); force (0.0083, -0.0475, 0.2093); work (0.0142)
H32: at (-2.263, 3.950, 6.092); moved by (-0.006, 0.002, 0.031); force (0.0226, -0.0073, -0.0256); work (0.0005)
H33: at (-2.500, 5.175, 1.549); moved by (0.031, 0.128, 0.006); force (-0.0091, 0.0027, 0.0003); work (0.0000)

Sum of the work: 0.1425 hartree. Energy above the relaxed shape: 0.1368 hartree